Enthalpies of isomers, calculated (gas phase, 298.15 K, from a machine-learned potential, ±1.1 kJ/mol)

C12H14O

| isomer | relative enthalpy (kJ/mol) |
| --- | --- |
| Cc1ccc(/C=C/C=C/CO)cc1 | 0.0 |
| Cc1ccc(/C=C/C=C\CO)cc1 | 6.8 |
| Cc1ccc(/C=C\C=C\CO)cc1 | 10.1 |
| Cc1ccc(/C=C\C=C/CO)cc1 | 17.2 |

C11H21N2O3PS

| isomer | relative enthalpy (kJ/mol) |
| --- | --- |
| CS[C@]1(P(C)C)CC[C@@H](NC(C)=O)C[C@H]1[N+](=O)[O-] | 0.0 |
| CS[C@]1(P(C)C)CC[C@H](NC(C)=O)C[C@@H]1[N+](=O)[O-] | 0.1 |
| CS[C@]1(P(C)C)CC[C@H](NC(C)=O)C[C@H]1[N+](=O)[O-] | 1.6 |
| CS[C@]1(P(C)C)CC[C@@H](NC(C)=O)C[C@@H]1[N+](=O)[O-] | 3.4 |